Tautomeric equilibria (calculated, isolated molecules, 298.15 K, ±0.6 kcal/mol)

| tautomer A | tautomer B | ΔH (A to B) (kcal/mol) | ΔG (A to B) (kcal/mol) | B at equilibrium (%) |
| --- | --- | --- | --- | --- |
| NC(=O)C1C(=O)NC(=O)C1c1ccccc1 | N=C(O)c1c(O)[nH]c(O)c1-c1ccccc1 | 34.0 | 34.1 | <1 |
| NC(=O)C1C(=O)NC(=O)C1c1ccccc1 | NC(=O)C1=C(O)N=C(O)C1c1ccccc1 | 22.2 | 22.4 | <1 |
| NC(=O)C1C(=O)NC(=O)C1c1ccccc1 | NC(=O)C1=C(O)NC(=O)C1c1ccccc1 | 9.5 | 9.5 | <1 |
| NC(=O)C1C(=O)NC(=O)C1c1ccccc1 | NC(=O)C1C(=O)NC(O)=C1c1ccccc1 | 20.4 | 20.0 | <1 |
| NC(=O)C1CC(=O)NC1=O | N=C(O)C1CC(=O)NC1=O | 13.3 | 13.7 | <1 |
| NC(=O)C1CC(=O)NC1=O | N=C(O)C1CC(=O)N=C1O | 32.4 | 32.4 | <1 |
| NC(=O)C1CC(=O)NC1=O | N=C(O)C1=C(O)N=C(O)C1 | 37.9 | 38.6 | <1 |
| NC(=O)C1CC(=O)NC1=O | NC(=O)C1CC(O)=NC1=O | 14.7 | 14.9 | <1 |
| NCC1C(=O)NC(=O)C1CCO | NCC1C(=O)NC(O)=C1CCO | 21.0 | 20.2 | <1 |
| NCC1C(=O)NC(=O)C1CCO | NCC1C(O)=NC(=O)C1CCO | 15.6 | 15.9 | <1 |
| NCC1C(=O)NC(=O)C1CCO | NCC1=C(O)NC(=O)C1CCO | 19.8 | 19.5 | <1 |
| NCC1C(=O)NC(=O)C1CCO | NCC1=C(O)N=C(O)C1CCO | 33.5 | 32.6 | <1 |
| NCC1C(=O)NC(=O)C1c1ccccc1 | NCC1C(=O)N=C(O)C1c1ccccc1 | 15.7 | 15.8 | <1 |
| NCC1C(=O)NC(=O)C1c1ccccc1 | NCC1C(=O)NC(O)=C1c1ccccc1 | 19.6 | 19.1 | <1 |
| NCC1C(=O)NC(=O)C1c1ccccc1 | NCC1C(O)=NC(O)=C1c1ccccc1 | 26.4 | 27.1 | <1 |
| NCC1C(=O)NC(=O)C1c1ccccc1 | NCC1=C(O)NC(=O)C1c1ccccc1 | 19.4 | 19.2 | <1 |
| NCC1CC(=O)NC1=O | NCC1C=C(O)N=C1O | 34.1 | 34.2 | <1 |
| NCC1CC(=O)NC1=O | NCC1C=C(O)NC1=O | 24.9 | 24.6 | <1 |
| NCC1CC(=O)NC1=O | NCc1cc(O)[nH]c1O | 34.2 | 33.8 | <1 |
| NCC1CC(=O)NC1=O | NCC1=C(O)NC(=O)C1 | 20.1 | 20.2 | <1 |
| Nc1ccc(C2C(=O)NC(=O)C2C(F)F)cc1 | Nc1ccc(C2C(O)=NC(O)=C2C(F)F)cc1 | 31.1 | 31.0 | <1 |
| Nc1ccc(C2C(=O)NC(=O)C2C(F)F)cc1 | Nc1ccc(C2C(O)=NC(=O)C2C(F)F)cc1 | 14.7 | 14.7 | <1 |
| Nc1ccc(C2C(=O)NC(=O)C2C(F)F)cc1 | Nc1ccc(C2=C(O)NC(=O)C2C(F)F)cc1 | 19.2 | 18.8 | <1 |
| Nc1ccc(C2C(=O)NC(=O)C2C(F)F)cc1 | Nc1ccc(C2C(=O)N=C(O)C2C(F)F)cc1 | 16.9 | 16.9 | <1 |